Isomers, calculated (gas phase, 298.15 K)

C6H10N2O (±0.8 kJ/mol)

| isomer | relative enthalpy (kJ/mol) |
| --- | --- |
| C=CCN/C=C\C(N)=O | 0.0 |
| C=CCN/C=C/C(N)=O | 14.3 |

C10H9NO5S (±3 kJ/mol)

| isomer | relative enthalpy (kJ/mol) |
| --- | --- |
| CS(=O)(=O)C(=C=O)Cc1ccc([N+](=O)[O-])cc1 | 417.5 |
| COC(=O)c1nc(C(=O)O)c(S)cc1C(C)=O | 0.0 |
| O=C(O)CC(=O)SCc1ccc([N+](=O)[O-])cc1 | 243.4 |
| O=C(CS)OC(=O)Cc1ccc([N+](=O)[O-])cc1 | 274.5 |

C4H9FOS (±1.4 kJ/mol)

| isomer | relative enthalpy (kJ/mol) |
| --- | --- |
| COCC[C@H](F)S | 0.0 |
| COCCSCF | 21.8 |

C8H9FO (±0.8 kJ/mol)

| isomer | relative enthalpy (kJ/mol) |
| --- | --- |
| F[C@H]1CC[C@@H]1c1ccco1 | 0.0 |
| F[C@H]1CC[C@H]1c1ccco1 | 11.1 |

C7H12N2O2S (±2 kJ/mol)

| isomer | relative enthalpy (kJ/mol) |
| --- | --- |
| C#CN1CCN(S(C)(=O)=O)CC1 | 233.9 |
| CS(=O)(=O)N1CCC(C#N)CC1 | 25.7 |
| C=C(C)C[C@](N)(C#N)S(C)(=O)=O | 104.2 |
| CS(=O)(=O)[C@H]1CCC[C@H](C#N)N1 | 42.7 |
| CS[C@H]1CC(=O)N(NC(C)=O)C1 | 0.0 |
| CC(C)c1c[nH]c(S(C)(=O)=O)n1 | 15.0 |
| C#CCSC1(NN)OCCCO1 | 305.3 |
| CN(C)c1[nH]ccc1S(C)(=O)=O | 85.1 |

C18H32N2O (±1.3 kJ/mol)

| isomer | relative enthalpy (kJ/mol) |
| --- | --- |
| CN(C)[C@H]1CC[C@@H](OCc2ccc[nH]2)C[C@@H](C(C)(C)C)C1 | 3.7 |
| CN(C)[C@H]1CC[C@H](OCc2ccc[nH]2)C[C@H](C(C)(C)C)C1 | 0.0 |
| CN(C)[C@H]1CC[C@@H](OCc2ccc[nH]2)C[C@H](C(C)(C)C)C1 | 16.1 |
| CN(C)[C@H]1CC[C@H](OCc2ccc[nH]2)C[C@@H](C(C)(C)C)C1 | 5.5 |

C15H27NO3S2 (±1.3 kJ/mol)

| isomer | relative enthalpy (kJ/mol) |
| --- | --- |
| CC(=O)[C@H]1CCC[C@H]2CC[C@](C(C)C)(S(=O)(=O)CS)N[C@H]21 | 4.1 |
| CC(=O)[C@H]1CCC[C@@H]2CC[C@](C(C)C)(S(=O)(=O)CS)N[C@H]21 | 37.9 |
| CC(=O)[C@H]1CCC[C@H]2CC[C@@](C(C)C)(S(=O)(=O)CS)N[C@H]21 | 26.2 |
| CC(=O)[C@H]1CCC[C@H]2CC[C@@](C(C)C)(S(=O)(=O)CS)N[C@@H]21 | 0.0 |

C10H18N6O5S (±4 kJ/mol)

| isomer | relative enthalpy (kJ/mol) |
| --- | --- |
| CO[C@H]1[C@H](CN)C[C@H](C)[C@@]1(/C=N\O)S(=O)(=O)Nc1nnon1 | 272.6 |
| C[C@H](OCS(C)(=O)=O)O[C@H]1CN(C)CN1C(=O)n1cnnn1 | 0.0 |